Molecules relaxed and distorted: computed positions (bohr); atoms in the order of the SMILES, hydrogens last

**C#CNC(=S)NC(F)F**

0.0482 hartree higher:
Positions:
C1 4.541 -1.902 2.412
C2 3.429 -0.050 1.762
N3 2.315 2.124 0.643
C4 0.001 1.746 -0.395
S5 -1.353 4.623 -1.509
N6 -1.095 -0.384 -0.504
C7 -3.386 -0.831 -1.460
F8 -5.199 -1.318 0.397
F9 -3.304 -3.245 -2.650
H10 5.258 -3.425 3.181
H11 3.013 3.765 0.758
H12 -0.111 -1.808 0.441
H13 -4.112 0.611 -2.626

Relaxed:
Positions:
C1 4.501 -1.841 2.485
C2 3.497 0.023 1.649
N3 2.279 2.039 0.684
C4 -0.058 1.951 -0.450
S5 -1.351 4.543 -1.600
N6 -1.072 -0.398 -0.501
C7 -3.489 -0.935 -1.496
F8 -5.179 -1.301 0.389
F9 -3.362 -3.141 -2.774
H10 5.432 -3.456 3.223
H11 3.082 3.762 0.741
H12 -0.147 -1.828 0.360
H13 -4.131 0.584 -2.710

**C#CC/C=N\C(=O)COC(C)=O**

Relaxed:
Positions:
C1 -5.174 -6.409 1.727
C2 -3.225 -5.256 1.498
C3 -0.871 -3.831 1.304
C4 -0.211 -2.573 3.782
N5 1.077 -0.566 4.043
C6 2.082 0.659 1.924
O7 3.797 -0.158 0.673
C8 0.920 3.251 1.525
O9 1.650 4.284 -0.834
C10 0.685 3.046 -2.846
C11 1.705 4.079 -5.269
O12 -0.792 1.326 -2.641
H13 -6.894 -7.428 1.898
H14 0.678 -5.107 0.815
H15 -0.985 -2.431 -0.203
H16 -0.891 -3.491 5.490
H17 -1.128 3.116 1.678
H18 1.628 4.535 2.965
H19 0.599 3.360 -6.835
H20 3.660 3.465 -5.459
H21 1.684 6.131 -5.238

0.0456 hartree higher:
Positions:
C1 -5.199 -6.456 1.929
C2 -3.196 -5.179 1.543
C3 -0.896 -3.813 1.482
C4 -0.217 -2.654 3.768
N5 1.050 -0.594 4.045
C6 2.159 0.628 1.737
O7 3.839 -0.205 0.647
C8 0.932 3.306 1.506
O9 1.642 4.250 -0.934
C10 0.777 3.046 -2.854
C11 1.661 4.049 -5.249
O12 -0.781 1.418 -2.729
H13 -6.865 -7.290 1.772
H14 0.685 -5.061 0.779
H15 -0.956 -2.472 -0.207
H16 -0.909 -3.469 5.499
H17 -1.099 3.009 1.641
H18 1.648 4.444 2.944
H19 0.514 3.372 -6.826
H20 3.633 3.486 -5.533
H21 1.654 6.078 -5.193

**FC(F)[C@@H]1N[C@H]1S**

0.0909 hartree higher:
Positions:
F1 -2.143 -2.430 -3.957
C2 -2.289 -1.207 -1.850
F3 -4.548 -0.686 -1.098
C4 -0.230 0.211 -0.992
N5 2.214 -0.853 -0.250
C6 0.727 0.558 1.606
S7 1.555 3.703 2.452
H8 -2.029 -3.386 -0.321
H9 -0.274 1.844 -2.225
H10 3.624 0.257 -0.921
H11 -0.044 -0.585 3.113
H12 3.377 3.076 4.091

Relaxed:
Positions:
F1 -2.143 -2.430 -3.957
C2 -2.230 -1.710 -1.498
F3 -4.548 -0.686 -1.098
C4 -0.230 0.211 -0.992
N5 2.214 -0.853 -0.250
C6 0.727 0.558 1.606
S7 1.555 3.703 2.452
H8 -2.029 -3.386 -0.321
H9 -0.274 1.844 -2.225
H10 3.624 0.257 -0.921
H11 -0.044 -0.585 3.113
H12 3.377 3.076 4.091

**C=C[C@@H](CO)S/C=C\c1ccc(C#N)cc1**

Relaxed:
Positions:
C1 3.407 6.627 5.725
C2 3.914 4.621 4.293
C3 3.004 4.350 1.629
C4 5.136 3.594 -0.170
O5 6.248 1.266 0.487
S6 0.514 1.947 1.609
C7 -0.595 2.374 -1.470
C8 -1.948 0.747 -2.879
C9 -2.779 -1.813 -2.255
C10 -3.093 -2.686 0.223
C11 -3.851 -5.150 0.689
C12 -4.321 -6.791 -1.321
C13 -5.109 -9.338 -0.840
N14 -5.745 -11.395 -0.455
C15 -4.052 -5.938 -3.804
C16 -3.301 -3.475 -4.250
H17 4.125 6.773 7.630
H18 2.260 8.169 5.029
H19 5.065 3.088 5.011
H20 2.152 6.119 0.997
H21 4.424 3.561 -2.112
H22 6.630 5.006 -0.054
H23 4.934 0.009 0.444
H24 -0.138 4.198 -2.279
H25 -2.439 1.392 -4.758
H26 -2.808 -1.432 1.806
H27 -4.099 -5.808 2.607
H28 -4.435 -7.207 -5.357
H29 -3.097 -2.815 -6.174

0.0253 hartree higher:
Positions:
C1 3.407 6.627 5.725
C2 3.914 4.621 4.293
C3 3.004 4.350 1.629
C4 5.136 3.594 -0.170
O5 6.248 1.266 0.487
S6 0.514 1.947 1.609
C7 -0.595 2.374 -1.470
C8 -1.948 0.747 -2.879
C9 -2.779 -1.813 -2.255
C10 -3.060 -2.535 0.414
C11 -3.851 -5.150 0.689
C12 -4.321 -6.791 -1.321
C13 -5.109 -9.338 -0.840
N14 -5.745 -11.395 -0.455
C15 -4.052 -5.938 -3.804
C16 -3.301 -3.475 -4.250
H17 4.125 6.773 7.630
H18 2.260 8.169 5.029
H19 5.065 3.088 5.011
H20 2.152 6.119 0.997
H21 4.424 3.561 -2.112
H22 6.630 5.006 -0.054
H23 4.934 0.009 0.444
H24 -0.138 4.198 -2.279
H25 -2.439 1.392 -4.758
H26 -2.808 -1.432 1.806
H27 -4.099 -5.808 2.607
H28 -4.435 -7.207 -5.357
H29 -3.097 -2.815 -6.174

**C=C(CCO)CO/C=C\[SiH3]**

Relaxed:
Positions:
C1 1.170 -1.979 -1.665
C2 -0.198 0.091 -2.122
C3 -1.320 0.655 -4.667
C4 -4.054 -0.264 -4.837
O5 -4.237 -2.916 -4.600
C6 -0.828 1.976 -0.092
O7 0.122 1.333 2.322
C8 2.589 1.916 2.727
C9 3.823 1.001 4.729
Si10 2.330 -1.230 6.973
H11 1.617 -3.277 -3.178
H12 1.880 -2.401 0.203
H13 -0.228 -0.276 -6.143
H14 -1.283 2.689 -5.038
H15 -4.829 0.203 -6.683
H16 -5.215 0.682 -3.408
H17 -3.337 -3.394 -3.097
H18 -0.121 3.842 -0.648
H19 -2.870 2.140 0.123
H20 3.419 3.179 1.338
H21 5.757 1.624 4.956
H22 0.239 -0.042 8.386
H23 4.257 -2.091 8.798
H24 1.320 -3.454 5.621

0.2328 hartree higher:
Positions:
C1 1.023 -2.130 -1.826
C2 0.204 0.075 -2.234
C3 -1.272 0.662 -4.733
C4 -3.882 -0.509 -4.792
O5 -4.170 -3.000 -4.440
C6 -0.767 1.980 -0.167
O7 0.302 1.500 2.148
C8 2.746 1.700 2.373
C9 4.104 1.133 4.558
Si10 2.333 -1.013 7.009
H11 1.765 -3.382 -3.198
H12 2.055 -2.284 -0.036
H13 -0.511 -0.128 -5.941
H14 -1.218 3.009 -4.992
H15 -4.688 -0.070 -6.468
H16 -5.081 0.561 -3.049
H17 -3.005 -3.299 -2.759
H18 0.005 4.137 -0.488
H19 -3.080 1.869 0.343
H20 3.430 3.239 1.606
H21 5.806 1.462 5.270
H22 0.131 -0.012 7.957
H23 4.100 -2.251 8.438
H24 1.206 -3.444 5.757

**NC[C@H]1CC[C@@H](CC(=O)O)CC1**

0.0283 hartree higher:
Positions:
N1 1.997 4.912 -5.021
C2 -0.100 4.048 -3.481
C3 0.703 2.675 -1.187
C4 -1.529 1.900 0.577
C5 -0.645 0.593 2.918
C6 0.900 -1.881 2.356
C7 -0.956 -3.941 1.260
C8 -2.686 -4.979 3.102
O9 -2.515 -4.840 5.425
O10 -4.546 -6.254 1.960
C11 3.022 -1.251 0.504
C12 2.081 0.147 -1.900
H13 1.469 5.619 -6.650
H14 2.962 6.236 -4.076
H15 -1.382 5.552 -2.903
H16 -1.351 2.789 -4.648
H17 2.036 3.775 -0.182
H18 -2.842 0.890 -0.468
H19 -2.508 3.770 1.075
H20 -2.290 0.148 4.112
H21 0.570 1.787 4.079
H22 1.582 -2.514 4.050
H23 -1.907 -3.227 -0.466
H24 0.295 -5.509 0.551
H25 -5.542 -7.003 3.369
H26 3.933 -3.082 0.071
H27 4.351 -0.059 1.537
H28 3.750 0.606 -2.996
H29 0.898 -0.930 -2.998

Relaxed:
Positions:
N1 2.008 4.845 -5.027
C2 -0.141 4.020 -3.500
C3 0.737 2.592 -1.164
C4 -1.487 1.992 0.572
C5 -0.644 0.569 2.936
C6 0.833 -1.844 2.320
C7 -0.865 -3.897 1.220
C8 -2.682 -4.980 3.117
O9 -2.545 -4.787 5.379
O10 -4.547 -6.301 1.977
C11 3.016 -1.226 0.528
C12 2.150 0.173 -1.840
H13 1.405 5.651 -6.650
H14 2.991 6.192 -4.089
H15 -1.370 5.580 -2.905
H16 -1.290 2.754 -4.658
H17 2.043 3.824 -0.118
H18 -2.874 0.878 -0.484
H19 -2.446 3.736 1.121
H20 -2.261 0.122 4.135
H21 0.585 1.809 4.044
H22 1.605 -2.586 4.082
H23 -1.952 -3.248 -0.403
H24 0.274 -5.482 0.540
H25 -5.580 -6.980 3.320
H26 4.015 -2.960 0.015
H27 4.371 -0.037 1.538
H28 3.759 0.619 -3.044
H29 0.894 -1.031 -2.962

**O[C@@H](/C=C/c1ccco1)C1CC1**

0.2106 hartree higher:
Positions:
O1 -1.354 2.826 -3.133
C2 -0.064 0.586 -3.015
C3 0.952 0.244 -0.060
C4 -0.041 1.888 1.630
C5 0.490 1.787 4.184
C6 -0.328 2.945 6.324
C7 1.155 1.545 8.472
C8 2.361 -0.190 7.379
O9 1.872 -0.486 5.065
C10 -1.597 -1.416 -3.846
C11 -1.397 -1.910 -6.781
C12 0.361 -3.817 -4.802
H13 -1.918 2.701 -5.078
H14 1.749 0.527 -4.038
H15 1.667 -1.313 0.308
H16 -1.368 3.584 1.248
H17 -1.465 4.453 6.403
H18 0.936 2.156 10.377
H19 3.104 -1.590 8.248
H20 -3.468 -2.001 -2.855
H21 -0.094 -0.980 -8.016
H22 -2.934 -2.834 -7.744
H23 2.059 -4.046 -4.791
H24 -0.794 -5.687 -4.663

Relaxed:
Positions:
O1 -1.331 2.930 -3.303
C2 0.056 0.659 -2.976
C3 0.666 0.337 -0.238
C4 -0.133 1.898 1.581
C5 0.436 1.586 4.232
C6 -0.252 2.954 6.304
C7 0.885 1.746 8.436
C8 2.173 -0.260 7.502
O9 1.924 -0.394 4.948
C10 -1.382 -1.580 -3.986
C11 -1.273 -2.112 -6.778
C12 0.059 -3.823 -4.939
H13 -2.023 2.893 -4.980
H14 1.845 0.778 -4.029
H15 1.813 -1.291 0.234
H16 -1.278 3.518 1.095
H17 -1.423 4.616 6.293
H18 0.764 2.296 10.389
H19 3.310 -1.707 8.358
H20 -3.154 -1.944 -3.034
H21 -0.106 -0.891 -7.928
H22 -2.955 -2.812 -7.695
H23 2.098 -3.727 -4.877
H24 -0.723 -5.675 -4.607